Proton affinities of CC(C)CC(O)=S (calculated, isolated molecules, 298.15 K, machine-learned potential, ±0.019 eV):

| ion formed | atom | proton affinity (eV) |
| --- | --- | --- |
| CC(C)CC(O)=[SH+] | S | 8.691 |